## Computed electron affinities of radicals (gas phase, 298.15 K, from a machine-learned potential, ±0.5 kcal/mol)

radical: anion | electron affinity (kcal/mol)
[C]#Cc1nnsc1F: [C-]#Cc1nnsc1F | 85.2
[C]#Cc1nnsc1NN: [C-]#Cc1nnsc1NN | 74.8
C#Cc1nnsc1[N]N: C#Cc1nnsc1[N-]N | 53.8
C#Cc1nnsc1N[NH]: C#Cc1nnsc1N[NH-] | 38.9
[C]#Cc1nnsn1: [C-]#Cc1nnsn1 | 90.7
[C]#Cc1noc(Cl)n1: [C-]#Cc1noc(Cl)n1 | 91.3
[C]#Cc1oc(F)nc1O: [C-]#Cc1oc(F)nc1O | 76.3
C#Cc1oc(F)nc1[O]: C#Cc1oc(F)nc1[O-] | 61.2
[C]#Cc1oncc1O: [C-]#Cc1oncc1O | 82.9
C#Cc1oncc1[O]: C#Cc1oncc1[O-] | 59.8